## Proton affinities (calculated, isolated molecules, 298.15 K, from a machine-learned potential, ±0.6 kcal/mol)

### CC(=O)Nc1cccc2ccc(Cl)cc12

| ion formed | atom | proton affinity (kcal/mol) |
| --- | --- | --- |
| CC(=[OH+])Nc1cccc2ccc(Cl)cc12 | O | 215.8 |

### COC(=O)c1ccc2cccc(CO)c2c1

| ion formed | atom | proton affinity (kcal/mol) |
| --- | --- | --- |
| COC(=[OH+])c1ccc2cccc(CO)c2c1 | O | 207.9 |
| COC(=O)c1ccc2cccc(C[OH2+])c2c1 | O | 194.0 |

### N#CC1C(=O)OCC1c1ccc([N+](=O)[O-])cc1

| ion formed | atom | proton affinity (kcal/mol) |
| --- | --- | --- |
| N#CC1C(=[OH+])OCC1c1ccc([N+](=O)[O-])cc1 | O | 184.9 |
| [NH+]#CC1C(=O)OCC1c1ccc([N+](=O)[O-])cc1 | N | 184.5 |
| N#CC1C(=O)[OH+]CC1c1ccc([N+](=O)[O-])cc1 | O | 165.7 |

### c1ccc(Cc2cc(-c3ccccc3)no2)cc1

| ion formed | atom | proton affinity (kcal/mol) |
| --- | --- | --- |
| c1ccc(Cc2cc(-c3ccccc3)[nH+]o2)cc1 | N | 218.5 |

### O=CC(NC1CCSC1)c1ccccc1

| ion formed | atom | proton affinity (kcal/mol) |
| --- | --- | --- |
| O=CC([NH2+]C1CCSC1)c1ccccc1 | N | 228.8 |
| O=CC(NC1CC[SH+]C1)c1ccccc1 | S | 206.5 |